Conformers (computed, isolated molecules, atoms numbered as in the SMILES, hydrogens last, machine-learned potential, ±0.004 eV)

NC(=O)[C@@H]1NC[C@@H]2CCCC[C@@H]2S1

conformer  shape                                                                                                                                   energy above the lowest (eV)
1          H14-N1-C2-O3 12°; N1-C2-C4-N5 -164°; C2 on C4 equatorial; C8 on C7 axial; C11 on C12 equatorial; C6 on C7 equatorial; S13 on C12 axial  0.000
2          H14-N1-C2-O3 -9°; N1-C2-C4-N5 72°; C2 on C4 equatorial; C8 on C7 axial; C11 on C12 equatorial; C6 on C7 equatorial; S13 on C12 axial    0.084
3          H14-N1-C2-O3 176°; N1-C2-C4-N5 -25°; C2 on C4 axial; C8 on C7 equatorial; C11 on C12 axial; C6 on C7 axial; S13 on C12 equatorial       0.088
4          H14-N1-C2-O3 176°; N1-C2-C4-N5 -14°                                                                                                     0.157
5          H14-N1-C2-O3 175°; N1-C2-C4-N5 -16°                                                                                                     0.213

NC(=O)[C@@H]1NC[C@@H]2CCCC[C@H]2S1

conformer  shape                                                                                                                                        energy above the lowest (eV)
1          H14-N1-C2-O3 -7°; N1-C2-C4-N5 -43°; C2 on C4 axial; C8 on C7 equatorial; C11 on C12 equatorial; C6 on C7 equatorial; S13 on C12 equatorial   0.000
2          H14-N1-C2-O3 162°; N1-C2-C4-N5 173°; C2 on C4 axial; C8 on C7 equatorial; C11 on C12 equatorial; C6 on C7 equatorial; S13 on C12 equatorial  0.044
3          H14-N1-C2-O3 5°; N1-C2-C4-N5 -16°                                                                                                            0.165
4          H14-N1-C2-O3 -1°; N1-C2-C4-N5 154°                                                                                                           0.259